# Conformers, computed (isolated molecules, atoms numbered as in the SMILES, hydrogens last, machine-learned potential, ±0.1 kcal/mol)

## C=CC(=O)C(=O)c1ccccc1

| conformer | shape | energy above the lowest (kcal/mol) |
| --- | --- | --- |
| 1 | C1-C2-C3-O4 8°; C2-C3-C5-O6 -35°; C3-C5-C7-C8 -11° | 0.00 |
| 2 | C1-C2-C3-O4 179°; C2-C3-C5-O6 -56°; C3-C5-C7-C8 -4° | 0.08 |
| 3 | C1-C2-C3-O4 0°; C2-C3-C5-O6 1°; C3-C5-C7-C8 -180° | 0.91 |

## O=C(O)C[C@@H]1COC(=O)[C@H]1c1ccco1

| conformer | shape | energy above the lowest (kcal/mol) |
| --- | --- | --- |
| 1 | O1-C2-O3-H16 0°; O1-C2-C4-C5 3°; C2-C4-C5-C6 -64°; C8-C10-C11-C12 2° | 0.00 |
| 2 | O1-C2-O3-H16 0°; O1-C2-C4-C5 1°; C2-C4-C5-C6 -65°; C8-C10-C11-C12 -117° | 0.39 |
| 3 | O1-C2-O3-H16 0°; O1-C2-C4-C5 -3°; C2-C4-C5-C6 63°; C8-C10-C11-C12 2° | 0.70 |

## NCCC(=O)NCN

| conformer | shape | energy above the lowest (kcal/mol) |
| --- | --- | --- |
| 1 | H9-N1-C2-C3 -176°; N1-C2-C3-C4 69°; C2-C3-C4-O5 149°; C3-C4-N6-C7 -177°; C4-N6-C7-N8 68°; hydrogen bond N6-H···N1 2.05 Å | 0.00 |
| 2 | H9-N1-C2-C3 -74°; N1-C2-C3-C4 63°; C2-C3-C4-O5 17°; C3-C4-N6-C7 -177°; C4-N6-C7-N8 69° | 1.08 |
| 3 | H9-N1-C2-C3 -172°; N1-C2-C3-C4 72°; C2-C3-C4-O5 132°; C3-C4-N6-C7 172°; C4-N6-C7-N8 -71°; hydrogen bond N6-H···N1 2.06 Å | 1.40 |
| 4 | H9-N1-C2-C3 -171°; N1-C2-C3-C4 -65°; C2-C3-C4-O5 -10°; C3-C4-N6-C7 171°; C4-N6-C7-N8 -73° | 2.28 |
| 5 | H9-N1-C2-C3 -74°; N1-C2-C3-C4 65°; C2-C3-C4-O5 9°; C3-C4-N6-C7 11°; C4-N6-C7-N8 83° | 3.84 |

19
NCCC(=O)NCN conformer 1, 0.00 kcal/mol
N -1.480 -1.376 1.088
C -1.788 -1.171 -0.334
C -1.446 0.246 -0.773
C 0.030 0.602 -0.833
O 0.453 1.412 -1.648
N 0.831 -0.007 0.068
C 2.249 0.316 0.123
N 2.578 1.649 0.570
H -1.648 -2.337 1.350
H -2.095 -0.808 1.658
H -1.193 -1.884 -0.906
H -2.839 -1.363 -0.568
H -1.930 0.964 -0.106
H -1.840 0.433 -1.770
H 0.388 -0.596 0.761
H 2.715 -0.411 0.785
H 2.663 0.192 -0.875
H 2.183 1.824 1.484
H 2.168 2.315 -0.073

19
NCCC(=O)NCN conformer 2, 1.08 kcal/mol
N -1.722 -1.394 -1.775
C -0.805 -0.363 -2.253
C -0.569 0.660 -1.158
C 0.098 0.040 0.053
O 0.674 -1.039 0.011
N 0.040 0.766 1.196
C 0.696 0.297 2.411
N 2.137 0.298 2.392
H -1.224 -1.995 -1.130
H -2.023 -1.976 -2.544
H 0.160 -0.760 -2.579
H -1.265 0.139 -3.103
H -1.518 1.109 -0.859
H 0.081 1.460 -1.522
H -0.424 1.655 1.184
H 0.344 0.927 3.225
H 0.367 -0.723 2.594
H 2.496 1.222 2.195
H 2.459 -0.322 1.661

19
NCCC(=O)NCN conformer 3, 1.40 kcal/mol
N 1.573 -0.257 1.659
C 1.157 -1.445 0.904
C -0.362 -1.512 0.778
C -0.963 -0.491 -0.170
O -1.785 -0.809 -1.019
N -0.538 0.785 -0.007
C -0.928 1.783 -0.972
N -0.248 1.566 -2.244
H 2.577 -0.149 1.621
H 1.326 -0.362 2.635
H 1.512 -2.376 1.354
H 1.599 -1.376 -0.090
H -0.662 -2.487 0.404
H -0.815 -1.385 1.766
H 0.287 0.915 0.564
H -0.638 2.757 -0.584
H -2.015 1.746 -1.054
H -0.653 0.747 -2.681
H -0.424 2.347 -2.864

19
NCCC(=O)NCN conformer 4, 2.28 kcal/mol
N 0.114 -2.577 1.381
C 0.542 -2.380 -0.002
C 1.083 -0.975 -0.180
C 0.012 0.076 0.022
O -1.175 -0.196 0.127
N 0.460 1.359 0.086
C -0.488 2.448 0.081
N -1.064 2.630 -1.244
H -0.110 -3.550 1.539
H -0.738 -2.052 1.529
H -0.257 -2.546 -0.731
H 1.341 -3.089 -0.218
H 1.895 -0.796 0.526
H 1.484 -0.850 -1.189
H 1.392 1.541 -0.242
H 0.042 3.355 0.359
H -1.226 2.222 0.851
H -1.724 1.882 -1.417
H -1.584 3.497 -1.278

## C#CC[C@@H]1C=CCC[C@@H]1c1cccs1

| conformer | shape | energy above the lowest (kcal/mol) |
| --- | --- | --- |
| 1 | C2-C3-C4-C5 -175°; C8-C9-C10-C11 113° | 0.00 |
| 2 | C2-C3-C4-C5 -57°; C8-C9-C10-C11 -14° | 0.12 |
| 3 | C2-C3-C4-C5 -64°; C8-C9-C10-C11 -74° | 0.57 |
| 4 | C2-C3-C4-C5 62°; C8-C9-C10-C11 -27° | 0.82 |
| 5 | C2-C3-C4-C5 -154°; C8-C9-C10-C11 -28° | 1.57 |

## C#CC[C@@H]1C=CCC[C@H]1c1cccs1

| conformer | shape | energy above the lowest (kcal/mol) |
| --- | --- | --- |
| 1 | C2-C3-C4-C5 63°; C8-C9-C10-C11 -121° | 0.00 |
| 2 | C2-C3-C4-C5 -62°; C8-C9-C10-C11 -116° | 0.23 |
| 3 | C2-C3-C4-C5 63°; C8-C9-C10-C11 60° | 0.73 |
| 4 | C2-C3-C4-C5 -172°; C8-C9-C10-C11 103° | 1.48 |
| 5 | C2-C3-C4-C5 -164°; C8-C9-C10-C11 -118° | 2.28 |

## O=C(Cn1ccc(Cl)c1)[C@@]12CCC[C@@H]1SCC2

| conformer | shape | energy above the lowest (kcal/mol) |
| --- | --- | --- |
| 1 | O1-C2-C3-N4 82°; C2-C3-N4-C5 -53°; O1-C2-C10-C11 4° | 0.00 |
| 2 | O1-C2-C3-N4 -46°; C2-C3-N4-C5 71°; O1-C2-C10-C11 2° | 0.05 |
| 3 | O1-C2-C3-N4 -110°; C2-C3-N4-C5 -105°; O1-C2-C10-C11 -144° | 0.34 |
| 4 | O1-C2-C3-N4 133°; C2-C3-N4-C5 -68°; O1-C2-C10-C11 143° | 0.62 |
| 5 | O1-C2-C3-N4 -129°; C2-C3-N4-C5 65°; O1-C2-C10-C11 97° | 0.75 |